# Bonds broken and formed, computed (isolated molecules, 298.15 K, bond dissociation enthalpies in kJ/mol, machine-learned potential, ±2 kJ/mol)

CC(C)CSCCO + chloromethane (CCl) → ethanol (CCO) + CC(C)CSCCl
Broken: C-C in CC(C)CSCCO 334.5, C-Cl in chloromethane (CCl) 349.7
Formed: C-C in ethanol (CCO) 363.9, C-Cl in CC(C)CSCCl 317.4
ΔH = 684.2 - 681.3 = 2.9 kJ/mol